**Electron affinities of radicals (computed, isolated molecules, 298.15 K, from a machine-learned potential, ±2 kJ/mol)**

radical	anion	electron affinity (kJ/mol)
O=C(OCO)[C](O)Cc1ccccc1	O=C(OCO)[C-](O)Cc1ccccc1	161.3
O=C(OCO)[C](O)CO	O=C(OCO)[C-](O)CO	180.4
[O]C(Cc1ccccc1)C(=O)OCO	O=C(OCO)C([O-])Cc1ccccc1	258.1
[O]CC(O)C(=O)OCO	O=C(OCO)C(O)C[O-]	275.1
[O]C(CO)C(=O)OCO	O=C(OCO)C([O-])CO	291.5